Bond dissociation enthalpy by substituent (calculated, isolated molecules, 298.15 K, ±2 kJ/mol)

{"substituent": "phenyl", "molecule": "CCCNC(=O)NCc1ccccc1", "product": "CCCNC([NH])=O + [CH2]c1ccccc1", "bond_dissociation_enthalpy_kj_per_mol": 326.9}
{"substituent": "cyano", "molecule": "CCCNC(=O)NCC#N", "product": "CCCNC([NH])=O + [CH2]C#N", "bond_dissociation_enthalpy_kj_per_mol": 335.8}
{"substituent": "methylthio", "molecule": "CCCNC(=O)NCSC", "product": "CCCNC([NH])=O + [CH2]SC", "bond_dissociation_enthalpy_kj_per_mol": 350.2}
{"substituent": "mercapto", "molecule": "CCCNC(=O)NCS", "product": "CCCNC([NH])=O + [CH2]S", "bond_dissociation_enthalpy_kj_per_mol": 358.7}
{"substituent": "carboxy", "molecule": "CCCNC(=O)NCC(=O)O", "product": "CCCNC([NH])=O + [CH2]C(=O)O", "bond_dissociation_enthalpy_kj_per_mol": 361.1}
{"substituent": "dimethylamino", "molecule": "CCCNC(=O)NCN(C)C", "product": "CCCNC([NH])=O + [CH2]N(C)C", "bond_dissociation_enthalpy_kj_per_mol": 361.8}
{"substituent": "cyclopropyl", "molecule": "CCCNC(=O)NCC1CC1", "product": "CCCNC([NH])=O + [CH2]C1CC1", "bond_dissociation_enthalpy_kj_per_mol": 366.0}
{"substituent": "acetamido", "molecule": "CCCNC(=O)NCNC(C)=O", "product": "CCCNC([NH])=O + [CH2]NC(C)=O", "bond_dissociation_enthalpy_kj_per_mol": 373.9}
{"substituent": "tert-butyl", "molecule": "CCCNC(=O)NCC(C)(C)C", "product": "CCCNC([NH])=O + [CH2]C(C)(C)C", "bond_dissociation_enthalpy_kj_per_mol": 382.2}
{"substituent": "trifluoromethyl", "molecule": "CCCNC(=O)NCC(F)(F)F", "product": "CCCNC([NH])=O + [CH2]C(F)(F)F", "bond_dissociation_enthalpy_kj_per_mol": 383.7}
{"substituent": "bromo", "molecule": "CCCNC(=O)NCBr", "product": "CCCNC([NH])=O + [CH2]Br", "bond_dissociation_enthalpy_kj_per_mol": 384.2}
{"substituent": "fluoro", "molecule": "CCCNC(=O)NCF", "product": "CCCNC([NH])=O + [CH2]F", "bond_dissociation_enthalpy_kj_per_mol": 404.1}

{"substituent": "nitro", "molecule": "CC(=O)Oc1cccc2cc([N+](=O)[O-])[nH]c12", "product": "CC(=O)Oc1c[c]cc2cc([N+](=O)[O-])[nH]c12 + [H]", "bond_dissociation_enthalpy_kj_per_mol": 471.8}
{"substituent": "methoxy", "molecule": "COc1cc2cccc(OC(C)=O)c2[nH]1", "product": "COc1cc2c[c]cc(OC(C)=O)c2[nH]1 + [H]", "bond_dissociation_enthalpy_kj_per_mol": 473.9}
{"substituent": "acetoxy", "molecule": "CC(=O)Oc1cc2cccc(OC(C)=O)c2[nH]1", "product": "CC(=O)Oc1cc2c[c]cc(OC(C)=O)c2[nH]1 + [H]", "bond_dissociation_enthalpy_kj_per_mol": 474.1}
{"substituent": "isopropyl", "molecule": "CC(=O)Oc1cccc2cc(C(C)C)[nH]c12", "product": "CC(=O)Oc1c[c]cc2cc(C(C)C)[nH]c12 + [H]", "bond_dissociation_enthalpy_kj_per_mol": 474.2}
{"substituent": "cyclopropyl", "molecule": "CC(=O)Oc1cccc2cc(C3CC3)[nH]c12", "product": "CC(=O)Oc1c[c]cc2cc(C3CC3)[nH]c12 + [H]", "bond_dissociation_enthalpy_kj_per_mol": 474.2}
{"substituent": "ethyl", "molecule": "CCc1cc2cccc(OC(C)=O)c2[nH]1", "product": "CCc1cc2c[c]cc(OC(C)=O)c2[nH]1 + [H]", "bond_dissociation_enthalpy_kj_per_mol": 474.2}
{"substituent": "methyl", "molecule": "CC(=O)Oc1cccc2cc(C)[nH]c12", "product": "CC(=O)Oc1c[c]cc2cc(C)[nH]c12 + [H]", "bond_dissociation_enthalpy_kj_per_mol": 474.2}
{"substituent": "fluoro", "molecule": "CC(=O)Oc1cccc2cc(F)[nH]c12", "product": "CC(=O)Oc1c[c]cc2cc(F)[nH]c12 + [H]", "bond_dissociation_enthalpy_kj_per_mol": 474.4}
{"substituent": "mercapto", "molecule": "CC(=O)Oc1cccc2cc(S)[nH]c12", "product": "CC(=O)Oc1c[c]cc2cc(S)[nH]c12 + [H]", "bond_dissociation_enthalpy_kj_per_mol": 474.5}
{"substituent": "hydroxymethyl", "molecule": "CC(=O)Oc1cccc2cc(CO)[nH]c12", "product": "CC(=O)Oc1c[c]cc2cc(CO)[nH]c12 + [H]", "bond_dissociation_enthalpy_kj_per_mol": 474.5}
{"substituent": "chloro", "molecule": "CC(=O)Oc1cccc2cc(Cl)[nH]c12", "product": "CC(=O)Oc1c[c]cc2cc(Cl)[nH]c12 + [H]", "bond_dissociation_enthalpy_kj_per_mol": 474.6}
{"substituent": "acetyl", "molecule": "CC(=O)Oc1cccc2cc(C(C)=O)[nH]c12", "product": "CC(=O)Oc1c[c]cc2cc(C(C)=O)[nH]c12 + [H]", "bond_dissociation_enthalpy_kj_per_mol": 475.0}

{"substituent": "cyano", "molecule": "N#Cc1cccc(C(=O)CCN)c1", "product": "N#Cc1c[c]ccc1 + NCC[C]=O", "bond_dissociation_enthalpy_kj_per_mol": 411.5}
{"substituent": "formyl", "molecule": "NCCC(=O)c1cccc(C=O)c1", "product": "NCC[C]=O + O=Cc1c[c]ccc1", "bond_dissociation_enthalpy_kj_per_mol": 411.5}
{"substituent": "H", "molecule": "NCCC(=O)c1ccccc1", "product": "NCC[C]=O + [c]1ccccc1", "bond_dissociation_enthalpy_kj_per_mol": 411.7}
{"substituent": "mercapto", "molecule": "NCCC(=O)c1cccc(S)c1", "product": "NCC[C]=O + Sc1c[c]ccc1", "bond_dissociation_enthalpy_kj_per_mol": 411.8}
{"substituent": "ethyl", "molecule": "CCc1cccc(C(=O)CCN)c1", "product": "CCc1c[c]ccc1 + NCC[C]=O", "bond_dissociation_enthalpy_kj_per_mol": 412.4}
{"substituent": "carbamoyl", "molecule": "NCCC(=O)c1cccc(C(N)=O)c1", "product": "NCC[C]=O + NC(=O)c1c[c]ccc1", "bond_dissociation_enthalpy_kj_per_mol": 412.7}
{"substituent": "acetyl", "molecule": "CC(=O)c1cccc(C(=O)CCN)c1", "product": "CC(=O)c1c[c]ccc1 + NCC[C]=O", "bond_dissociation_enthalpy_kj_per_mol": 412.8}
{"substituent": "tert-butyl", "molecule": "CC(C)(C)c1cccc(C(=O)CCN)c1", "product": "CC(C)(C)c1c[c]ccc1 + NCC[C]=O", "bond_dissociation_enthalpy_kj_per_mol": 412.8}
{"substituent": "amino", "molecule": "NCCC(=O)c1cccc(N)c1", "product": "NCC[C]=O + Nc1c[c]ccc1", "bond_dissociation_enthalpy_kj_per_mol": 413.1}
{"substituent": "methylthio", "molecule": "CSc1cccc(C(=O)CCN)c1", "product": "CSc1c[c]ccc1 + NCC[C]=O", "bond_dissociation_enthalpy_kj_per_mol": 413.2}
{"substituent": "methoxycarbonyl", "molecule": "COC(=O)c1cccc(C(=O)CCN)c1", "product": "COC(=O)c1c[c]ccc1 + NCC[C]=O", "bond_dissociation_enthalpy_kj_per_mol": 413.3}
{"substituent": "benzyl", "molecule": "NCCC(=O)c1cccc(Cc2ccccc2)c1", "product": "NCC[C]=O + [c]1cccc(Cc2ccccc2)c1", "bond_dissociation_enthalpy_kj_per_mol": 413.4}